Geometry of CS[C@@]1(C)CO[C@@H]2CCN(C)[C@H]3CSCC[C@]321, C13H23NOS2, calculated (isolated molecules, Å, at the energy minimum):

40
CS[C@@]1(C)CO[C@@H]2CCN(C)[C@H]3CSCC[C@]321
H -0.835 1.361 -0.749
H 1.483 -0.853 -3.208
H -1.915 0.887 1.370
C 0.695 -0.984 -2.466
H -0.261 0.879 -2.981
C 0.306 1.413 1.981
H -0.228 0.843 2.738
H -0.379 2.101 1.489
C 0.182 -0.411 -0.002
H -1.378 -2.911 1.914
H 0.731 -2.323 0.837
H 1.988 -1.278 -0.784
C 1.232 -0.561 -1.122
H -0.562 -2.373 -0.353
C 1.012 0.517 0.969
N -1.537 -0.330 -1.787
H 2.642 1.068 3.586
H -3.088 0.867 0.089
C -0.176 -1.816 0.503
H 2.772 1.649 0.312
S 2.179 -0.590 1.873
H -2.998 -0.214 -3.252
O 1.836 0.720 -1.270
H 1.223 2.342 -0.186
H 3.664 1.312 2.145
C -2.814 0.182 -2.256
C 3.197 0.573 2.794
H -2.837 1.282 -2.317
H 1.049 2.027 2.490
H -0.901 -1.317 2.487
C -1.217 -1.878 1.607
C -0.530 -0.180 -2.830
H 0.434 -2.042 -2.435
H -0.953 -0.549 -3.763
C -2.227 0.338 0.490
C -1.093 0.304 -0.542
H 3.982 -0.031 3.244
C 1.767 1.404 -0.035
H -3.626 -0.155 -1.616
S -2.819 -1.274 1.035

Rotational constants (GHz): 0.585, 0.366, 0.281